Calculated positions (Å), relaxed positions (Å), forces (kcal/mol/Å, ±0.2) and work on the way back, half of force times distance (kcal/mol), distorted molecules. Atoms in the order of the SMILES, hydrogens last

**c1cnc(C2CCC2)c(C2CCC2)c1**

atom x y z x0 y0 z0 Fx Fy Fz work
C1 0.292 1.568 2.958 0.266 1.578 2.976 -91.8 -68.6 -34.6 0.5
C2 1.360 1.925 2.323 1.418 1.952 2.306 133.7 66.6 -42.2 5.1
N3 1.681 1.575 1.071 1.713 1.541 1.069 4.6 4.1 -5.2 0.0
C4 0.853 0.793 0.410 0.860 0.724 0.448 -19.7 -13.4 36.9 1.1
C5 1.275 0.356 -0.901 1.233 0.310 -0.946 -32.9 -56.0 -75.0 3.7
C6 0.333 0.660 -2.155 0.303 0.676 -2.136 1.6 -4.0 6.1 0.0
C7 1.573 0.899 -3.033 1.572 0.921 -2.979 -5.2 -51.6 30.8 0.3
C8 2.302 1.063 -1.727 2.366 1.069 -1.665 77.0 15.8 31.2 3.5
C9 -0.346 0.284 1.000 -0.331 0.267 1.049 7.8 18.8 69.5 1.6
C10 -1.192 -0.700 0.323 -1.267 -0.658 0.330 -51.3 26.5 4.1 2.5
C11 -2.385 -1.418 1.103 -2.395 -1.371 1.110 -12.4 60.0 22.0 1.5
C12 -2.172 -2.507 0.118 -2.211 -2.580 0.169 -14.7 -97.1 64.6 5.5
C13 -0.806 -2.082 -0.149 -0.793 -2.059 -0.142 65.7 3.9 -22.6 0.4
C14 -0.663 0.714 2.368 -0.617 0.721 2.329 46.6 -8.2 -79.7 2.6
H15 0.080 1.877 3.862 0.064 1.945 3.971 -15.7 38.7 105.4 7.2
H16 2.186 2.615 2.739 2.141 2.610 2.772 -39.2 -26.4 -3.3 0.9
H17 1.409 -0.772 -0.990 1.431 -0.764 -0.967 2.3 28.8 14.3 0.3
H18 -0.352 -0.068 -2.513 -0.402 -0.077 -2.483 -14.3 -20.1 -1.0 0.4
H19 -0.221 1.546 -1.963 -0.230 1.606 -1.936 -8.8 23.3 1.4 0.8
H20 1.885 -0.061 -3.503 1.860 0.022 -3.523 -5.9 17.1 1.2 0.8
H21 1.531 1.680 -3.716 1.566 1.764 -3.667 2.5 29.4 -26.7 0.6
H22 3.330 0.671 -1.610 3.367 0.648 -1.613 -7.9 -0.7 -8.7 -0.1
H23 2.420 2.070 -1.344 2.399 2.102 -1.324 -8.6 10.8 -7.1 0.2
H24 -1.731 -0.155 -0.463 -1.706 -0.141 -0.526 6.5 -6.2 -8.4 0.3
H25 -3.390 -0.902 1.112 -3.370 -0.890 1.158 25.2 -10.0 -2.3 0.1
H26 -2.103 -1.566 2.169 -2.067 -1.624 2.118 -1.9 -13.6 -19.2 0.8
H27 -2.323 -3.540 0.531 -2.307 -3.574 0.596 8.3 15.2 -6.3 -0.4
H28 -2.789 -2.509 -0.692 -2.856 -2.501 -0.705 -39.7 15.2 -53.2 1.7
H29 -0.067 -2.528 0.520 -0.059 -2.468 0.553 -3.5 -0.1 4.2 0.1
H30 -0.390 -2.188 -1.156 -0.423 -2.158 -1.160 -5.1 1.6 0.7 0.1
H31 -1.548 0.370 2.868 -1.528 0.408 2.821 -2.8 0.3 2.9 -0.1

Sum of the work: 42.0 kcal/mol. Energy above the relaxed shape: 41.0 kcal/mol

**CC#CC1=C[C@@H](OC)C1**

atom x y z x0 y0 z0 Fx Fy Fz work
C1 -4.346 -1.040 0.840 -4.305 -1.010 0.851 -34.3 11.3 86.0 -0.1
C2 -3.044 -0.592 0.683 -2.892 -0.674 0.712 233.8 10.0 -21.0 17.1
C3 -1.742 -0.482 0.665 -1.718 -0.407 0.606 -75.0 3.4 -19.0 -0.2
C4 -0.088 -0.078 0.440 -0.351 -0.083 0.430 -592.4 25.5 -348.4 79.6
C5 0.672 -0.181 1.226 0.758 -0.230 1.180 482.7 -55.8 392.2 13.1
C6 1.602 0.636 0.245 1.635 0.503 0.203 80.1 -39.7 -0.8 4.0
O7 2.714 -0.098 -0.298 2.711 -0.251 -0.285 -28.7 -34.9 52.7 3.1
C8 3.511 0.505 -1.241 3.448 0.468 -1.248 -156.4 -270.7 -168.3 10.5
C9 0.421 0.708 -0.638 0.370 0.608 -0.715 -7.3 -105.4 -108.3 9.6
H10 -4.866 -0.089 0.973 -4.913 -0.107 0.872 -20.5 -7.9 13.1 -0.1
H11 -4.800 -1.493 0.038 -4.636 -1.623 0.015 -15.4 -30.8 -44.5 1.3
H12 -4.382 -1.704 1.786 -4.481 -1.562 1.771 -9.5 25.5 -34.6 2.5
H13 0.957 -0.692 2.148 0.953 -0.674 2.144 -14.1 10.9 -10.0 0.1
H14 2.020 1.503 0.646 1.989 1.480 0.555 2.7 44.1 16.8 -1.3
H15 2.748 0.837 -2.102 2.822 0.747 -2.101 47.7 -17.8 21.6 2.6
H16 4.287 -0.345 -1.538 4.250 -0.178 -1.591 -39.2 48.4 3.1 4.7
H17 3.900 1.225 -0.942 3.877 1.378 -0.816 152.9 267.1 111.6 25.7
H18 -0.046 1.533 -1.003 0.025 1.611 -0.966 -26.6 60.7 -9.5 1.2
H19 0.378 -0.109 -1.689 0.458 0.002 -1.615 19.5 56.1 67.3 6.4

Sum of the work: 179.8 kcal/mol. Energy above the relaxed shape: 175.6 kcal/mol

**C/C(=C\c1cccs1)CN**

atom x y z x0 y0 z0 Fx Fy Fz work
C1 1.227 0.488 1.421 1.140 0.429 1.272 -166.1 101.0 -190.7 18.5
C2 0.974 -0.194 -0.169 1.086 -0.192 -0.090 8.3 17.1 64.8 3.0
C3 -0.218 -0.305 -0.897 -0.017 -0.287 -0.851 199.2 -58.6 -27.5 18.9
C4 -1.481 0.051 -0.583 -1.350 0.216 -0.543 9.0 115.4 71.5 11.5
C5 -1.732 1.205 0.236 -1.767 1.251 0.261 -12.6 15.0 -1.5 0.5
C6 -3.139 1.535 0.204 -3.176 1.425 0.262 -17.4 -47.9 22.1 3.6
C7 -3.916 0.623 -0.545 -3.817 0.525 -0.542 143.7 15.6 -4.1 6.3
S8 -2.768 -0.486 -1.339 -2.710 -0.530 -1.303 -103.1 -23.0 -29.1 -3.0
C9 2.298 -0.752 -0.632 2.383 -0.748 -0.612 54.2 52.2 79.9 3.2
N10 2.904 -1.975 0.362 2.868 -1.815 0.265 114.6 222.1 23.2 14.6
H11 1.446 1.571 1.050 1.364 1.497 1.203 -2.0 -40.6 29.5 3.8
H12 1.948 -0.007 1.788 1.929 -0.043 1.853 113.0 -80.6 74.9 2.8
H13 0.158 0.427 1.676 0.196 0.320 1.801 22.2 0.3 31.7 2.4
H14 0.230 -0.813 -1.835 0.074 -0.801 -1.803 -51.1 13.2 19.5 4.4
H15 -0.957 1.893 0.769 -1.087 1.885 0.806 -34.2 -38.8 -28.3 1.9
H16 -3.629 2.064 1.028 -3.688 2.187 0.829 6.8 12.0 -15.6 2.1
H17 -4.847 0.270 -0.596 -4.874 0.431 -0.725 -85.5 -8.5 0.3 0.5
H18 3.190 0.007 -0.643 3.138 0.043 -0.603 -40.4 -15.1 20.4 1.2
H19 2.304 -0.870 -1.645 2.250 -1.058 -1.653 -8.7 -45.2 -67.9 4.8
H20 3.737 -2.060 -0.156 3.795 -2.108 -0.015 21.7 -31.8 -12.8 0.5
H21 2.210 -2.432 0.122 2.265 -2.624 0.187 -171.6 -173.7 -60.2 10.0

Sum of the work: 111.4 kcal/mol. Energy above the relaxed shape: 125.1 kcal/mol